Proton affinities, calculated (gas phase, 298.15 K, from a machine-learned potential, ±2 kJ/mol)

**CC(=O)c1cccc(C=CCS)c1**

ion formed: atom | proton affinity (kJ/mol)
CC(=[OH+])c1cccc(C=CCS)c1: O | 863
CC(=O)c1cccc(C=CC[SH2+])c1: S | 804

**C=Cc1cccc(OCC=O)c1**

C=Cc1cccc([OH+]CC=O)c1: O | 804
C=Cc1cccc(OCC=[OH+])c1: O | 799

**FC(F)(F)c1cc(Cl)no1**

FC(F)(F)c1cc(Cl)[nH+]o1: N | 792

**ON=Cc1cocn1**

O[NH+]=Cc1cocn1: N | 882
ON=Cc1coc[nH+]1: N | 879

**N#CN1CCN([N+](=O)[O-])CC1**

[NH+]#CN1CCN([N+](=O)[O-])CC1: N | 834
N#CN1CC[NH+]([N+](=O)[O-])CC1: N | 784
N#C[NH+]1CCN([N+](=O)[O-])CC1: N | 764

**C#Cc1nc2ccc(C(C)C)cc2[nH]1**

C#Cc1[nH]c2cc(C(C)C)ccc2[nH+]1: N | 965

**CSCC=Cc1cccc(C(C)(C)C)c1**

C[SH+]CC=Cc1cccc(C(C)(C)C)c1: S | 861

**CCOC(=O)C(O)[N+](=O)[O-]**

CCOC(=[OH+])C(O)[N+](=O)[O-]: O | 793
CC[OH+]C(=O)C(O)[N+](=O)[O-]: O | 709

**CNc1nn[nH]c1CCC(C(=O)OC)c1onc(P(C)CF)c1C**

CNc1[nH+]n[nH]c1CCC(C(=O)OC)c1onc(P(C)CF)c1C: N | 991
C[NH2+]c1nn[nH]c1CCC(C(=O)OC)c1onc(P(C)CF)c1C: N | 960
CNc1n[nH+][nH]c1CCC(C(=O)OC)c1onc(P(C)CF)c1C: N | 953
CNc1nn[nH]c1CCC(C(=O)OC)c1onc([PH+](C)CF)c1C: P | 943
CNc1nn[nH]c1CCC(C(=[OH+])OC)c1onc(P(C)CF)c1C: O | 842

**C#CC1CCC(SC)C1**

C#CC1CCC([SH+]C)C1: S | 861

**O=C(O)CC(=O)OCF**

O=C(O)CC(=[OH+])OCF: O | 834
O=C(CC(O)=[OH+])OCF: O | 832